Electron affinities of radicals, calculated (gas phase, 298.15 K, ±0.6 kcal/mol)

| radical | anion | electron affinity (kcal/mol) |
| --- | --- | --- |
| [CH2]C(=O)Oc1coc(C(C)(C)C)n1 | [CH2-]C(=O)Oc1coc(C(C)(C)C)n1 | 50.4 |
| CN(CO)C(=O)[CH]c1ccccc1 | CN(CO)C(=O)[CH-]c1ccccc1 | 50.4 |
| CN(C[O])C(=O)Cc1ccccc1 | CN(C[O-])C(=O)Cc1ccccc1 | 64.9 |
| [S]c1cc(-c2ccccc2)on1 | [S-]c1cc(-c2ccccc2)on1 | 65.2 |